## Calculated enthalpies of isomers (isolated molecules, 298.15 K)

### C9H17FN2O3Si (±1.1 kJ/mol)

isomer,relative enthalpy (kJ/mol)
C[Si](C)(C)[C@H]1C[C@](F)(/C=N/O)[C@@H]1NC(=O)O,0
C[Si](C)(C)[C@H]1C[C@](F)(/C=N\O)[C@@H]1NC(=O)O,10
C[Si](C)(C)[C@H]1C[C@](F)(/C=N/O)[C@H]1NC(=O)O,14
C[Si](C)(C)[C@H]1C[C@](F)(/C=N\O)[C@H]1NC(=O)O,18

### C18H22N2S (±1.3 kJ/mol)

isomer,relative enthalpy (kJ/mol)
c1cnc2cc(C[C@H]3CCCS[C@@H]4CCC[C@H]34)ncc2c1,0
c1cnc2cc(C[C@H]3CCCS[C@H]4CCC[C@H]34)ncc2c1,6
c1cnc2cc(C[C@H]3CCCS[C@H]4CCC[C@@H]34)ncc2c1,8
c1cnc2cc(C[C@H]3CCCS[C@@H]4CCC[C@@H]34)ncc2c1,10

### C8H14O2S (±0.9 kJ/mol)

isomer,relative enthalpy (kJ/mol)
C1CO[C@H]2CCOCS[C@H]2C1,0
C1CO[C@H]2CCOCS[C@@H]2C1,0

### C6H9F2NO2 (±0.9 kJ/mol)

isomer,relative enthalpy (kJ/mol)
C/N=C(\CC(=O)OC)C(F)F,0
C/N=C(/CC(=O)OC)C(F)F,9

### C8H15NO (±1.9 kJ/mol)

isomer,relative enthalpy (kJ/mol)
CC(=O)NC/C=C/C(C)C,0
CC(=O)N[C@H]1C[C@@H](C)[C@@H]1C,1
O[C@H]1CCC[C@H]2CNC[C@H]21,10
C[C@H](CCC1CC1)C(N)=O,17
CC(=O)NCCCC1CC1,36
C=CC1CCN(CO)CC1,83
C=C(C)/C=C/N(C)COC,159
COC/C=C(\CN)C1CC1,214

### C3H8BNO6 (±2 kJ/mol)

isomer,relative enthalpy (kJ/mol)
O=[N+]([O-])[C@H](O)[C@@H](O)CB(O)O,0
O=[N+]([O-])C[C@H](O)[C@H](O)B(O)O,19
O=[N+]([O-])COCOCB(O)O,96

### C7H7F3 (±0.8 kJ/mol)

isomer,relative enthalpy (kJ/mol)
CC#C/C(C)=C/C(F)(F)F,0
CC#C/C(C)=C\C(F)(F)F,1

### C8H12N2O4 (±1 kJ/mol)

isomer,relative enthalpy (kJ/mol)
CC(=O)N[C@H]1CCC(=O)[C@@H]([N+](=O)[O-])C1,0
CC(=O)N[C@H]1CCC(=O)[C@H]([N+](=O)[O-])C1,5